Conformers (calculated, gas phase, atoms numbered as in the SMILES, hydrogens last, from a machine-learned potential, ±0.4 kJ/mol)

C=C[C@@H](N/C=C\c1ccc(F)cc1)c1ccco1

conformer: shape, relative energy (kJ/mol)
1: C1-C2-C3-N4 8°; C2-C3-N4-C5 -169°; C3-N4-C5-C6 -149°; C5-C6-C7-C8 -36°; C2-C3-C14-C15 116°, 0.0
2: C1-C2-C3-N4 116°; C2-C3-N4-C5 -179°; C3-N4-C5-C6 153°; C5-C6-C7-C8 -148°; C2-C3-C14-C15 121°, 1.6
3: C1-C2-C3-N4 119°; C2-C3-N4-C5 -174°; C3-N4-C5-C6 -152°; C5-C6-C7-C8 -35°; C2-C3-C14-C15 121°, 3.2
4: C1-C2-C3-N4 122°; C2-C3-N4-C5 -71°; C3-N4-C5-C6 -150°; C5-C6-C7-C8 -140°; C2-C3-C14-C15 11°, 3.7
5: C1-C2-C3-N4 -13°; C2-C3-N4-C5 -176°; C3-N4-C5-C6 153°; C5-C6-C7-C8 34°; C2-C3-C14-C15 118°, 4.0

COc1c[nH]c(C(N)=O)n1

1: C1-O2-C3-C4 179°; N5-C6-C7-N8 -180°; C6-C7-N8-H16 -179°, 0.0
2: C1-O2-C3-C4 1°; N5-C6-C7-N8 -179°; C6-C7-N8-H16 -179°, 3.8

CS(=O)(=O)/C=C/Cc1ccccc1

1: C1-S2-C5-C6 116°; C5-C6-C7-C8 3°; C6-C7-C8-C9 90°, 0.0
2: C1-S2-C5-C6 110°; C5-C6-C7-C8 119°; C6-C7-C8-C9 100°, 3.5
3: C1-S2-C5-C6 110°; C5-C6-C7-C8 119°; C6-C7-C8-C9 -86°, 3.6
4: C1-S2-C5-C6 112°; C5-C6-C7-C8 -120°; C6-C7-C8-C9 -125°, 3.8

C=CC[C@@H](F)CC1CCC1

1: C1-C2-C3-C4 120°; C2-C3-C4-F5 60°; C3-C4-C6-C7 178°; C4-C6-C7-C8 -172°, 0.0
2: C1-C2-C3-C4 120°; C2-C3-C4-F5 168°; C3-C4-C6-C7 178°; C4-C6-C7-C8 -68°, 0.1
3: C1-C2-C3-C4 -122°; C2-C3-C4-F5 -65°; C3-C4-C6-C7 175°; C4-C6-C7-C8 -174°, 0.9
4: C1-C2-C3-C4 -109°; C2-C3-C4-F5 175°; C3-C4-C6-C7 -180°; C4-C6-C7-C8 178°, 3.4
5: C1-C2-C3-C4 126°; C2-C3-C4-F5 170°; C3-C4-C6-C7 -61°; C4-C6-C7-C8 -172°, 3.5

Cc1nc(Cl)c(NS(=O)(=O)[C@@H]2CSC[C@@H]2NN)c(C#N)n1

1: C4-C6-N7-S8 106°; C6-N7-S8-O9 19°; N7-S8-C11-C12 168°; C14-C15-N16-N17 168°; C15-N16-N17-H33 -138°; hydrogen bond N17-H···O10 2.18 Å, 0.0
2: C4-C6-N7-S8 109°; C6-N7-S8-O9 19°; N7-S8-C11-C12 166°; C14-C15-N16-N17 156°; C15-N16-N17-H33 -104°, 9.4
3: C4-C6-N7-S8 -102°; C6-N7-S8-O9 -35°; N7-S8-C11-C12 51°; C14-C15-N16-N17 173°; C15-N16-N17-H33 -29°, 15.8
4: C4-C6-N7-S8 101°; C6-N7-S8-O9 41°; N7-S8-C11-C12 63°; C14-C15-N16-N17 71°; C15-N16-N17-H33 -152°, 18.2
5: C4-C6-N7-S8 75°; C6-N7-S8-O9 -8°; N7-S8-C11-C12 -59°; C14-C15-N16-N17 72°; C15-N16-N17-H33 91°; hydrogen bond N16-H···O10 2.20 Å, 22.8

O=C(OC(F)(F)F)c1ccccc1[N+](=O)[O-]

1: O1-C2-O3-C4 -2°; C2-O3-C4-F5 -179°; O1-C2-C8-C9 136°; C12-C13-N14-O15 135°, 0.0
2: O1-C2-O3-C4 -168°; C2-O3-C4-F5 60°; O1-C2-C8-C9 75°; C12-C13-N14-O15 -175°, 13.0